**Bond lengths and angles of CO[C@](O)(CC(F)(F)F)C1CC1 (computed, isolated molecules, atoms numbered as in the SMILES, hydrogens last)**

| bond | length (Å) |
| --- | --- |
| C1-O2 | 1.419 |
| O2-C3 | 1.401 |
| C3-O4 | 1.414 |
| C3-C5 | 1.532 |
| C5-C6 | 1.506 |
| C6-F7 | 1.337 |
| C6-F8 | 1.337 |
| C6-F9 | 1.343 |
| C3-C10 | 1.508 |
| C10-C11 | 1.507 |
| C11-C12 | 1.503 |
| C12-C10 | 1.495 |
| C1-H13 | 1.090 |
| C1-H14 | 1.089 |
| C1-H15 | 1.086 |
| O4-H16 | 0.962 |
| C5-H17 | 1.088 |
| C5-H18 | 1.088 |
| C10-H19 | 1.081 |
| C11-H20 | 1.079 |
| C11-H21 | 1.079 |
| C12-H22 | 1.079 |
| C12-H23 | 1.078 |

| angle | value (degrees) |
| --- | --- |
| C1-O2-C3 | 115.9 |
| O2-C3-O4 | 110.9 |
| O2-C3-C5 | 113.7 |
| O2-C3-C10 | 106.8 |
| O4-C3-C5 | 102.6 |
| O4-C3-C10 | 109.7 |
| C5-C3-C10 | 113.2 |
| C3-C5-C6 | 117.2 |
| C5-C6-F7 | 112.8 |
| C5-C6-F8 | 113.3 |
| C5-C6-F9 | 109.6 |
| F7-C6-F8 | 107.2 |
| F7-C6-F9 | 106.7 |
| F8-C6-F9 | 106.8 |